Conformers, calculated (gas phase, atoms numbered as in the SMILES, hydrogens last, ±0.4 kJ/mol):

CSc1cc(P(C)C)[nH]n1:

conformer: shape | energy above the lowest (kJ/mol)
1: C1-S2-C3-C4 179°; C4-C5-P6-C7 53° | 0.0
2: C1-S2-C3-C4 -180°; C4-C5-P6-C7 -129° | 5.0
3: C1-S2-C3-C4 178°; C4-C5-P6-C7 -156° | 5.4

OC/N=C/Cl:

1: H6-O1-C2-N3 177°; O1-C2-N3-C4 0° | 0.0
2: H6-O1-C2-N3 53°; O1-C2-N3-C4 123° | 1.4
3: H6-O1-C2-N3 -178°; O1-C2-N3-C4 179° | 21.0

O=[N+]([O-])c1ccc([C@H]2[C@H]3CCC[C@H]32)cc1:

1: O1-N2-C4-C5 0°; C6-C7-C8-C9 -129° | 0.0
2: O1-N2-C4-C5 0°; C6-C7-C8-C9 -129° | 14.7

O=[N+]([O-])c1ccc([C@@H]2[C@H]3CCC[C@H]32)cc1:

1: O1-N2-C4-C5 -180°; C6-C7-C8-C9 35° | 0.0
2: O1-N2-C4-C5 -1°; C6-C7-C8-C9 -55° | 7.3
3: O1-N2-C4-C5 0°; C6-C7-C8-C9 -145° | 13.8
4: O1-N2-C4-C5 180°; C6-C7-C8-C9 -55° | 21.0

C=C(C)C(=O)CC(=O)c1cccs1:

1: C1-C2-C4-O5 -180°; C2-C4-C6-C7 71°; C4-C6-C7-O8 -112°; C6-C7-C9-C10 1° | 0.0
2: C1-C2-C4-O5 178°; C2-C4-C6-C7 74°; C4-C6-C7-O8 -106°; C6-C7-C9-C10 -179° | 8.3
3: C1-C2-C4-O5 -18°; C2-C4-C6-C7 -73°; C4-C6-C7-O8 107°; C6-C7-C9-C10 1° | 10.2
4: C1-C2-C4-O5 176°; C2-C4-C6-C7 -76°; C4-C6-C7-O8 -5°; C6-C7-C9-C10 -1° | 10.4
5: C1-C2-C4-O5 -180°; C2-C4-C6-C7 179°; C4-C6-C7-O8 -102°; C6-C7-C9-C10 0° | 10.9

CN(CCC(=O)[C@H]1CCN[C@H]1C(F)F)c1nnco1:

1: C1-N2-C3-C4 -132°; N2-C3-C4-C5 51°; C3-C4-C5-O6 63°; C4-C5-C7-C8 149°; N10-C11-C12-F13 178° | 0.0
2: C1-N2-C3-C4 100°; N2-C3-C4-C5 -174°; C3-C4-C5-O6 -15°; C4-C5-C7-C8 148°; N10-C11-C12-F13 180° | 2.3
3: C1-N2-C3-C4 108°; N2-C3-C4-C5 -50°; C3-C4-C5-O6 -44°; C4-C5-C7-C8 83°; N10-C11-C12-F13 -79° | 2.5
4: C1-N2-C3-C4 -146°; N2-C3-C4-C5 167°; C3-C4-C5-O6 -13°; C4-C5-C7-C8 146°; N10-C11-C12-F13 62° | 2.8
5: C1-N2-C3-C4 66°; N2-C3-C4-C5 49°; C3-C4-C5-O6 -121°; C4-C5-C7-C8 49°; N10-C11-C12-F13 68° | 6.6